A distorted molecule, computed positions (Å) and forces (eV/Å, ±0.009). Atoms in the order of the SMILES, hydrogens last

O=C=C(Cc1ccco1)c1ccco1:

Energy above the relaxed shape: 0.324 eV

O1: at (3.034, 2.303, -0.417); force (-0.040, -0.017, 0.011)
C2: at (2.026, 1.805, -0.127); force (0.022, -0.006, 0.017)
C3: at (0.863, 1.258, 0.185); force (-0.239, 0.074, -0.244)
C4: at (-0.333, 1.501, -0.700); force (0.022, 0.001, -0.027)
C5: at (-0.718, 0.291, -1.483); force (0.008, 0.038, 0.016)
C6: at (-0.103, -0.886, -1.752); force (-0.003, -0.011, -0.003)
C7: at (-1.007, -1.628, -2.583); force (0.034, -0.004, -0.005)
C8: at (-2.095, -0.841, -2.751); force (-0.023, 0.019, 0.012)
O9: at (-1.939, 0.338, -2.084); force (0.002, -0.028, -0.015)
C10: at (0.742, 0.431, 1.369); force (-3.591, 0.220, -2.172)
C11: at (-0.303, -0.264, 1.891); force (-0.952, -0.297, -0.018)
C12: at (0.193, -0.880, 3.088); force (-0.148, 0.069, -0.187)
C13: at (1.491, -0.516, 3.194); force (-0.515, 0.439, -0.917)
O14: at (1.759, 0.301, 2.088); force (5.331, -0.682, 3.754)
H15: at (-1.177, 1.808, -0.078); force (-0.006, 0.000, 0.006)
H16: at (-0.131, 2.330, -1.379); force (-0.011, 0.011, -0.012)
H17: at (0.865, -1.189, -1.394); force (-0.011, -0.005, -0.002)
H18: at (-0.862, -2.610, -2.995); force (-0.006, 0.000, 0.002)
H19: at (-3.021, -0.961, -3.280); force (0.002, 0.003, -0.004)
H20: at (-1.289, -0.344, 1.469); force (-0.015, -0.039, 0.051)
H21: at (-0.349, -1.510, 3.769); force (-0.028, -0.012, 0.002)
H22: at (2.265, -0.724, 3.909); force (0.167, 0.230, -0.264)